Relaxed molecules, calculated positions (Å). Atoms in no particular order

26
C12H11F3
C -1.102 -0.730 -3.207
H 2.003 -2.186 2.202
H 0.288 -3.215 0.752
C 0.925 0.604 0.595
H -0.669 1.222 2.537
C -1.663 -1.760 -2.280
H 2.184 2.324 0.715
H -1.765 -2.866 -0.556
H 0.467 3.913 1.616
C -1.270 -2.026 -1.029
C 1.434 -1.570 1.520
H -2.454 -2.345 -2.725
F -1.650 0.486 -3.023
C 0.471 -2.149 0.704
C -0.257 -1.365 -0.195
H -1.033 2.906 3.211
H -0.616 0.640 -0.882
C 1.125 2.093 0.575
C -0.501 2.289 2.500
F 0.220 -0.580 -3.103
C 1.662 -0.201 1.463
C 0.330 2.837 1.615
C -0.030 0.013 -0.225
F -1.362 -1.074 -4.475
H 0.861 2.484 -0.411
H 2.405 0.252 2.107

Bonds of each atom but hydrogen, with their lengths:
C1: C6 1.495, F13 1.346, F20 1.335, F24 1.339
C4: C18 1.503, C21 1.394, C23 1.391
C6: C1 1.495, C10 1.338, H12 1.080
C10: C6 1.338, H8 1.084, C15 1.469
C11: H2 1.081, C14 1.389, C21 1.389
F13: C1 1.346
C14: H3 1.083, C11 1.389, C15 1.397
C15: C10 1.469, C14 1.397, C23 1.397
C18: C4 1.503, H7 1.093, C22 1.506, H25 1.093
C19: H5 1.081, H16 1.081, C22 1.332
F20: C1 1.335
C21: C4 1.394, C11 1.389, H26 1.083
C22: H9 1.085, C18 1.506, C19 1.332
C23: C4 1.391, C15 1.397, H17 1.081
F24: C1 1.339

Double bonds: C6=C10, C19=C22
Aromatic bonds: C4:C21, C4:C23, C11:C14, C11:C21, C14:C15, C15:C23

SMILES: C=CCc1cccc(/C=C\C(F)(F)F)c1

Atoms in the order of the SMILES: C19, C22, C18, C4, C21, C11, C14, C15, C10, C6, C1, F13, F20, F24, C23

---

26
C9H11O5P
H 2.495 0.590 3.619
O 2.592 -0.205 0.202
H -1.011 -1.791 1.036
C -0.235 1.028 -0.682
P 1.365 -0.238 1.209
H 2.167 -1.706 -1.172
C -2.280 -0.854 -0.432
H 3.084 -2.220 0.266
O -3.781 1.291 -2.941
H 3.869 -1.231 -0.994
H -3.075 -1.578 -0.344
O -4.541 -0.572 -1.961
H -1.510 1.967 -2.143
C -0.107 -0.035 0.217
C 2.547 1.364 2.856
C -1.383 1.152 -1.447
O 1.336 -1.412 2.079
C -2.405 0.210 -1.321
H 0.560 1.756 -0.772
C 2.944 -1.425 -0.462
H 3.516 1.340 2.363
C -1.128 -0.976 0.338
C -3.618 0.389 -2.161
O 1.500 1.173 1.892
H -5.279 -0.356 -2.545
H 2.379 2.339 3.298

Bonds of each atom but hydrogen, with their lengths:
O2: P5 1.588, C20 1.433
C4: C14 1.398, C16 1.385, H19 1.082
P5: O2 1.588, C14 1.787, O17 1.462, O24 1.573
C7: H11 1.079, C18 1.392, C22 1.391
O9: C23 1.204
O12: C23 1.347, H25 0.966
C14: C4 1.398, P5 1.787, C22 1.394
C15: H1 1.088, H21 1.087, O24 1.436, H26 1.084
C16: C4 1.385, H13 1.079, C18 1.396
O17: P5 1.462
C18: C7 1.392, C16 1.396, C23 1.486
C20: O2 1.433, H6 1.089, H8 1.087, H10 1.085
C22: H3 1.079, C7 1.391, C14 1.394
C23: O9 1.204, O12 1.347, C18 1.486
O24: P5 1.573, C15 1.436

Double bonds: P5=O17, O9=C23
Aromatic bonds: C4:C14, C4:C16, C7:C18, C7:C22, C14:C22, C16:C18

SMILES: COP(=O)(OC)c1ccc(C(=O)O)cc1

Atoms in the order of the SMILES: C20, O2, P5, O17, O24, C15, C14, C4, C16, C18, C23, O9, O12, C7, C22